## Reaction energies (computed, gas phase, 298.15 K, ±0.6 kcal/mol)

| reaction | heat of reaction (kcal/mol) | Gibbs energy of reaction (kcal/mol) |
| --- | --- | --- |
| C#CC(Cl)CBr + C (methane) ⇌ C#CC (propyne) + ClCCBr | -1.0 | -2.3 |
| C#CC(Cl)CBr + ClCl (chlorine) ⇌ C#CC(Cl)(Cl)CBr + Cl (hydrogen chloride) | -23.1 | -22.2 |
| C#CC(Cl)CBr ⇌ C#CC(=C)Cl + Br (hydrogen bromide) | 13.3 | 2.9 |
| C#CC(Cl)CBr + [H][H] (hydrogen) ⇌ C=CC(Cl)CBr | -44.6 | -35.8 |
| C#CCC(C)Cl + C (methane) ⇌ C#CCCCl + CC (ethane) | 6.2 | 5.1 |
| C#CCC(C)Cl + O (water) ⇌ C#CCC(C)O + Cl (hydrogen chloride) | 3.7 | 4.4 |
| C#CCC(C)Cl ⇌ C#CCC=C (allylacetylene) + Cl (hydrogen chloride) | 18.0 | 7.4 |
| C#CCC(C)Cl + C (methane) ⇌ C#CCC (ethylacetylene) + CCCl (chloroethane) | 5.4 | 3.2 |
| C#CCC(Cl)CC + C (methane) ⇌ C#CC (propyne) + CCC(C)Cl | 1.5 | 0.4 |
| C#CCC(Cl)CC + ClCl (chlorine) ⇌ C#CCC(Cl)C(C)Cl + Cl (hydrogen chloride) | -29.6 | -28.7 |
| C#CCC(Cl)CC + O (water) ⇌ C#CCC(O)CC + Cl (hydrogen chloride) | 4.0 | 4.5 |
| C#CCC(Cl)CC + ClCl (chlorine) ⇌ C#CCC(Cl)CCCl + Cl (hydrogen chloride) | -27.7 | -27.4 |
| C#CCC(Cl)CC#CC + O (water) ⇌ C#CCC(O)CC#CC + Cl (hydrogen chloride) | 2.7 | 3.1 |
| C#CCC(Cl)CC#CC + C (methane) ⇌ C#CCC(C)Cl + CC#CC | 1.5 | 0.2 |
| C#CCC(Cl)CC#CC + [H][H] (hydrogen) ⇌ C#CCC(Cl)CC=CC | -39.4 | -29.7 |
| C#CCC(Cl)CC#CC + ClCl (chlorine) ⇌ C#CCC(Cl)(Cl)CC#CC + Cl (hydrogen chloride) | -27.3 | -26.4 |
| C#CCC(Cl)P(C)C + ClCl (chlorine) ⇌ C#CCC(Cl)(Cl)P(C)C + Cl (hydrogen chloride) | -26.4 | -25.2 |
| C#CCC(Cl)P(C)C + C (methane) ⇌ C#C (acetylene) + CCC(Cl)P(C)C | 5.3 | 5.4 |
| C#CCC(Cl)P(C)C + [H][H] (hydrogen) ⇌ C=CCC(Cl)P(C)C | -41.3 | -32.4 |
| C#CCC(Cl)P(C)C + ClCl (chlorine) ⇌ C#CC(Cl)C(Cl)P(C)C + Cl (hydrogen chloride) | -24.8 | -23.9 |
| C#CCC(F)Cl + C (methane) ⇌ C#CCC (ethylacetylene) + FCCl | 6.4 | 4.4 |
| C#CCC(F)Cl + O (water) ⇌ C#CCC(O)F + Cl (hydrogen chloride) | -4.6 | -3.7 |
| C#CCC(F)Cl + C (methane) ⇌ C#C (acetylene) + CCC(F)Cl | 4.6 | 4.7 |
| C#CCC(F)Cl ⇌ C#CC=CF + Cl (hydrogen chloride) | 13.8 | 3.3 |
| C=C(C)CC(Cl)c1ccncc1 + BrBr (bromine) ⇌ CC(Br)(CBr)CC(Cl)c1ccncc1 | -27.9 | -15.2 |
| C=C(C)CC(Cl)c1ccncc1 + [H][H] (hydrogen) ⇌ CC(C)CC(Cl)c1ccncc1 | -28.7 | -19.9 |
| C=C(C)CC(Cl)c1ccncc1 + O (water) ⇌ CC(CO)CC(Cl)c1ccncc1 | -7.1 | 4.3 |
| C=C(C)CC(Cl)c1ccncc1 ⇌ C=C(C)C=Cc1ccncc1 + Cl (hydrogen chloride) | 7.1 | -3.4 |
| C=CCC(C)Cl + ClCl (chlorine) ⇌ C=CC(Cl)C(C)Cl + Cl (hydrogen chloride) | -28.8 | -27.9 |
| C=CCC(C)Cl + Cl (hydrogen chloride) ⇌ CC(Cl)CC(C)Cl | -18.6 | -7.2 |
| C=CCC(C)Cl + Cl (hydrogen chloride) ⇌ CC(Cl)CCCCl | -15.6 | -4.6 |
| C=CCC(C)Cl + C (methane) ⇌ C=CCC (1-butene) + CCCl (chloroethane) | 5.8 | 3.6 |
| C=CCC(Cl)CC(=O)O + O (water) ⇌ CC(O)CC(Cl)CC(=O)O | -12.6 | -1.3 |
| C=CCC(Cl)CC(=O)O + BrBr (bromine) ⇌ O=C(O)CC(Cl)CC(Br)CBr | -28.6 | -16.9 |
| C=CCC(Cl)CC(=O)O + ClCl (chlorine) ⇌ C=CCC(Cl)C(Cl)C(=O)O + Cl (hydrogen chloride) | -24.0 | -23.5 |
| C=CCC(Cl)CC(=O)O ⇌ C=CCC=CC(=O)O + Cl (hydrogen chloride) | 14.3 | 3.3 |
| C=CCC(Cl)CCCl + [H][H] (hydrogen) ⇌ CCCC(Cl)CCCl | -30.5 | -22.0 |
| C=CCC(Cl)CCCl + Cl (hydrogen chloride) ⇌ ClCCCC(Cl)CCCl | -15.5 | -4.3 |
| C=CCC(Cl)CCCl + O (water) ⇌ C=CCC(Cl)CCO + Cl (hydrogen chloride) | 6.2 | 6.5 |
| C=CCC(Cl)CCCl + C (methane) ⇌ C=CC (propene) + CC(Cl)CCCl | 2.1 | 0.1 |
| C=CCC(Cl)COC(F)(F)F + O (water) ⇌ C=CCC(O)COC(F)(F)F + Cl (hydrogen chloride) | 3.0 | 3.6 |
| C=CCC(Cl)COC(F)(F)F + C=CC=C (1,3-butadiene) ⇌ FC(F)(F)OCC(Cl)CC1CC=CCC1 | -39.3 | -23.9 |
| C=CCC(Cl)COC(F)(F)F + ClCl (chlorine) ⇌ C=CCC(Cl)(Cl)COC(F)(F)F + Cl (hydrogen chloride) | -27.4 | -26.1 |
| C=CCC(Cl)COC(F)(F)F + C (methane) ⇌ C=CC (propene) + CC(Cl)COC(F)(F)F | 1.9 | -0.1 |
| C=CCC(Cl)S(C)(=O)=O + ClCl (chlorine) ⇌ C=CCC(Cl)S(=O)(=O)CCl + Cl (hydrogen chloride) | -22.7 | -22.0 |
| C=CCC(Cl)S(C)(=O)=O + C (methane) ⇌ C=C (ethylene) + CCC(Cl)S(C)(=O)=O | 4.3 | 3.5 |
| C=CCC(Cl)S(C)(=O)=O + BrBr (bromine) ⇌ CS(=O)(=O)C(Cl)CC(Br)CBr | -29.6 | -17.6 |
| C=CCC(Cl)S(C)(=O)=O + O (water) ⇌ CC(O)CC(Cl)S(C)(=O)=O | -13.7 | -2.2 |